## Tautomeric equilibria, computed (gas phase, 298.15 K, machine-learned potential, ±3 kJ/mol)

{"tautomer_a": "O=C(O)c1cc(Cl)cc(C=Cc2cnncn2)c1O", "tautomer_b": "O=C(O)C1=CC(Cl)=CC(=CC=C2C=NN=CN2)C1=O", "delta_h_a_to_b_kj_per_mol": 99.2, "delta_g_a_to_b_kj_per_mol": 98.5}
{"tautomer_a": "O=C(O)c1cc(Cl)cc(C=Cc2cnncn2)c1O", "tautomer_b": "O=C(O)C1=CC(Cl)=CC(C=Cc2cnncn2)C1=O", "delta_h_a_to_b_kj_per_mol": 125.2, "delta_g_a_to_b_kj_per_mol": 123.1}
{"tautomer_a": "O=C(O)c1cc(Cl)cc(C=Cc2cnncn2)c1O", "tautomer_b": "O=C(O)C1C=C(Cl)C=C(C=Cc2cnncn2)C1=O", "delta_h_a_to_b_kj_per_mol": 112.8, "delta_g_a_to_b_kj_per_mol": 110.3}
{"tautomer_a": "O=C(O)c1cc(Cl)cc(C=Cc2cnncn2)c1O", "tautomer_b": "O=C(O)C1=CC(Cl)=CC(=CC=C2C=NNC=N2)C1=O", "delta_h_a_to_b_kj_per_mol": 67.9, "delta_g_a_to_b_kj_per_mol": 66.9}
{"tautomer_a": "CC(=O)OCNC(=O)NCCl", "tautomer_b": "C=C(O)OCNC(=O)NCCl", "delta_h_a_to_b_kj_per_mol": 111.0, "delta_g_a_to_b_kj_per_mol": 116.1}
{"tautomer_a": "CC(=O)OCNC(=O)NCCl", "tautomer_b": "C=C(O)OCN=C(O)NCCl", "delta_h_a_to_b_kj_per_mol": 176.2, "delta_g_a_to_b_kj_per_mol": 180.0}
{"tautomer_a": "CC(=O)OCNC(=O)NCCl", "tautomer_b": "CC(=O)OCNC(O)=NCCl", "delta_h_a_to_b_kj_per_mol": 71.2, "delta_g_a_to_b_kj_per_mol": 70.9}
{"tautomer_a": "CC(=O)OCNC(=O)NCCl", "tautomer_b": "C=C(O)OCNC(O)=NCCl", "delta_h_a_to_b_kj_per_mol": 166.1, "delta_g_a_to_b_kj_per_mol": 173.1}